Reaction thermochemistry, computed (gas phase, 298.15 K, from a machine-learned potential, ±3 kJ/mol)

reaction	type	reaction enthalpy (kJ/mol)
C=CCC1CC2CCCC1C2 + ClCl → C=CCC1C2CCCC(C2)C1Cl + Cl	chlorination of a saturated carbon	-130.8
C=CCC1CC2CCCC1C2 + ClCl → C=CC(Cl)C1CC2CCCC1C2 + Cl	chlorination of a saturated carbon	-129.9
C=CCC1CC2CCCC1C2 + O → OCCCC1CC2CCCC1C2	addition of water to the C=C bond	-31.4
C=CCC1CC2CCCC1C2 + O → CC(O)CC1CC2CCCC1C2	addition of water to the C=C bond	-49.5
C=CCC1CC2CCCC1C2 + Br → CC(Br)CC1CC2CCCC1C2	addition of hydrogen bromide to the C=C bond	-79.8
C=CCC1CC2CCCC1C2 + Cl → ClCCCC1CC2CCCC1C2	addition of hydrogen chloride to the C=C bond	-60.0
C=CCC1CC2CCCC1C2 + Cl → CC(Cl)CC1CC2CCCC1C2	addition of hydrogen chloride to the C=C bond	-74.3
C=CCC1CC2CCCC1C2 + [H][H] → CCCC1CC2CCCC1C2	hydrogenation of the C=C bond	-123.7